## Enthalpies of isomers (computed, isolated molecules, 298.15 K)

### C12H22ClN5OS (±1.3 kJ/mol)

isomer	relative enthalpy (kJ/mol)
CC(C)(CC(N)=O)[C@H](Cl)[C@](C)(N)C(C)(C)c1nnns1	8
CC(C)(CC(N)=O)[C@H](Cl)[C@@](C)(N)C(C)(C)c1nnns1	0

### C3H5FN2 (±1.2 kJ/mol)

isomer	relative enthalpy (kJ/mol)
N#C[C@H](N)CF	0
F[C@H]1CCN=N1	76

### C7H11FO3S (±0.9 kJ/mol)

isomer	relative enthalpy (kJ/mol)
CS[C@]1(F)O[C@@H](C=O)CC[C@H]1O	6
CS[C@]1(F)O[C@H](C=O)CC[C@H]1O	3
CS[C@]1(F)O[C@H](C=O)CC[C@@H]1O	0
CS[C@]1(F)O[C@@H](C=O)CC[C@@H]1O	2

### C12H11F3 (±3 kJ/mol)

isomer	relative enthalpy (kJ/mol)
C=CC/C=C/c1ccc(C(F)(F)F)cc1	31
C/C=C/C=C/c1ccc(C(F)(F)F)cc1	0

### C7H8BrN5O3S (±3 kJ/mol)

isomer	relative enthalpy (kJ/mol)
ON[C@](O)(Cn1nnnc1Br)Sc1ccco1	43
CN[C@]1(/C(N)=N/O)c2nnsc2[C@@]1(Br)C(=O)O	0

### C7H8ClNO (±0.8 kJ/mol)

isomer	relative enthalpy (kJ/mol)
C=C[C@H](C#N)OC/C=C/Cl	1
C=C[C@H](C#N)OC/C=C\Cl	0

### C10H12N2O3 (±1 kJ/mol)

isomer	relative enthalpy (kJ/mol)
N#C[C@H]1[C@H]2C[C@H](C(=O)O)CC[C@@]12C(N)=O	0
N#C[C@H]1[C@H]2C[C@@H](C(=O)O)CC[C@@]12C(N)=O	8
N#C[C@H]1[C@@H]2C[C@H](C(=O)O)CC[C@]12C(N)=O	13
N#C[C@H]1[C@H]2C[C@@H](C(=O)O)CC[C@]12C(N)=O	157

### C7H9ClN2O3S (±3 kJ/mol)

isomer	relative enthalpy (kJ/mol)
COC(=O)c1sc(O[C@H](C)N)nc1Cl	0
NS(=O)(=O)c1cc(CCO)cnc1Cl	50